# Bond lengths and angles, computed (isolated molecules, atoms numbered as in the SMILES, hydrogens last)

## C[Si](C)(C)CO[SiH2]Br

bond     length (Å)
C1-Si2   1.863
Si2-C3   1.864
Si2-C4   1.867
Si2-C5   1.889
C5-O6    1.443
O6-Si7   1.620
Si7-Br8  2.213
C1-H9    1.090
C1-H10   1.091
C1-H11   1.091
C3-H12   1.091
C3-H13   1.091
C3-H14   1.090
C4-H15   1.091
C4-H16   1.091
C4-H17   1.091
C5-H18   1.094
C5-H19   1.096
Si7-H20  1.464
Si7-H21  1.471

angle       value (degrees)
C1-Si2-C3   110.7
C1-Si2-C4   111.1
C1-Si2-C5   108.2
C3-Si2-C4   110.9
C3-Si2-C5   108.2
C4-Si2-C5   107.6
Si2-C5-O6   108.4
C5-O6-Si7   121.8
O6-Si7-Br8  110.9

## C[Si](C)(C)CO[SiH2]Oc1ccccc1

bond     length (Å)
C1-Si2   1.865
Si2-C3   1.868
Si2-C4   1.864
Si2-C5   1.888
C5-O6    1.443
O6-Si7   1.627
Si7-O8   1.643
O8-C9    1.366
C9:C10   1.393
C10:C11  1.392
C11:C12  1.389
C12:C13  1.392
C13:C14  1.388
C14:C9   1.392
C1-H15   1.091
C1-H16   1.091
C1-H17   1.091
C3-H18   1.091
C3-H19   1.091
C3-H20   1.091
C4-H21   1.091
C4-H22   1.090
C4-H23   1.091
C5-H24   1.096
C5-H25   1.095
Si7-H26  1.469
Si7-H27  1.469
C10-H28  1.081
C11-H29  1.081
C12-H30  1.080
C13-H31  1.081
C14-H32  1.081

angle       value (degrees)
C1-Si2-C3   110.9
C1-Si2-C4   110.4
C1-Si2-C5   108.2
C3-Si2-C4   110.9
C3-Si2-C5   107.6
C4-Si2-C5   108.7
Si2-C5-O6   108.5
C5-O6-Si7   120.9
O6-Si7-O8   112.1
Si7-O8-C9   128.1
O8-C9-C10   122.5
O8-C9-C14   117.2
C10-C9-C14  120.2
C9-C10-C11  119.5

## C[Si](C)(C)[SiH2]OCC(F)F

bond     length (Å)
C1-Si2   1.874
Si2-C3   1.875
Si2-C4   1.870
Si2-Si5  2.344
Si5-O6   1.660
O6-C7    1.405
C7-C8    1.507
C8-F9    1.357
C8-F10   1.360
C1-H11   1.092
C1-H12   1.091
C1-H13   1.090
C3-H14   1.090
C3-H15   1.091
C3-H16   1.092
C4-H17   1.090
C4-H18   1.092
C4-H19   1.091
Si5-H20  1.487
Si5-H21  1.477
C7-H22   1.095
C7-H23   1.091
C8-H24   1.088

angle       value (degrees)
C1-Si2-C3   109.3
C1-Si2-C4   109.6
C1-Si2-Si5  111.3
C3-Si2-C4   109.7
C3-Si2-Si5  106.5
C4-Si2-Si5  110.3
Si2-Si5-O6  114.6
Si5-O6-C7   121.6
O6-C7-C8    108.7
C7-C8-F9    109.2
C7-C8-F10   109.9
F9-C8-F10   107.2

## C[Si](C)(C)[SiH2]OCCO

bond     length (Å)
C1-Si2   1.873
Si2-C3   1.872
Si2-C4   1.871
Si2-Si5  2.333
Si5-O6   1.654
O6-C7    1.424
C7-C8    1.508
C8-O9    1.413
C1-H10   1.091
C1-H11   1.091
C1-H12   1.092
C3-H13   1.092
C3-H14   1.090
C3-H15   1.090
C4-H16   1.090
C4-H17   1.092
C4-H18   1.090
Si5-H19  1.487
Si5-H20  1.487
C7-H21   1.094
C7-H22   1.094
C8-H23   1.089
C8-H24   1.094
O9-H25   0.961

angle       value (degrees)
C1-Si2-C3   109.8
C1-Si2-C4   109.9
C1-Si2-Si5  108.2
C3-Si2-C4   109.7
C3-Si2-Si5  109.6
C4-Si2-Si5  109.6
Si2-Si5-O6  108.2
Si5-O6-C7   120.5
O6-C7-C8    107.6
C7-C8-O9    111.2

## C[Si](C)(C)[SiH2]OCO

bond     length (Å)
C1-Si2   1.870
Si2-C3   1.877
Si2-C4   1.873
Si2-Si5  2.341
Si5-O6   1.663
O6-C7    1.397
C7-O8    1.404
C1-H9    1.091
C1-H10   1.092
C1-H11   1.090
C3-H12   1.091
C3-H13   1.092
C3-H14   1.091
C4-H15   1.090
C4-H16   1.090
C4-H17   1.092
Si5-H18  1.477
Si5-H19  1.488
C7-H20   1.090
C7-H21   1.092
O8-H22   0.960

angle       value (degrees)
C1-Si2-C3   109.2
C1-Si2-C4   110.2
C1-Si2-Si5  111.1
C3-Si2-C4   109.3
C3-Si2-Si5  106.6
C4-Si2-Si5  110.4
Si2-Si5-O6  115.5
Si5-O6-C7   121.2
O6-C7-O8    112.2

## C[Si](C)(C)[SiH2]OC[SiH3]

bond     length (Å)
C1-Si2   1.874
Si2-C3   1.871
Si2-C4   1.871
Si2-Si5  2.333
Si5-O6   1.653
O6-C7    1.431
C7-Si8   1.881
C1-H9    1.091
C1-H10   1.092
C1-H11   1.090
C3-H12   1.090
C3-H13   1.090
C3-H14   1.092
C4-H15   1.092
C4-H16   1.090
C4-H17   1.090
Si5-H18  1.488
Si5-H19  1.488
C7-H20   1.095
C7-H21   1.095
Si8-H22  1.478
Si8-H23  1.474
Si8-H24  1.474

angle       value (degrees)
C1-Si2-C3   109.9
C1-Si2-C4   109.9
C1-Si2-Si5  109.1
C3-Si2-C4   109.9
C3-Si2-Si5  109.0
C4-Si2-Si5  109.0
Si2-Si5-O6  107.1
Si5-O6-C7   120.0
O6-C7-Si8   107.8